Effects of one substituent (computed, isolated molecules, 298.15 K, ±0.5 kcal/mol):

**Bond dissociation enthalpy**

| substituent | molecule | product | bond dissociation enthalpy (kcal/mol) |
| --- | --- | --- | --- |
| aminomethyl | CCC(N)CCN | [CH2]C + N[CH]CCN | 82.5 |
| acetamido | CCC(N)CNC(C)=O | [CH2]C + CC(=O)NC[CH]N | 81.8 |
| ethyl | CCCC(N)CC | CCC[CH]N + [CH2]C | 81.7 |
| trifluoromethyl | CCC(N)CC(F)(F)F | [CH2]C + N[CH]CC(F)(F)F | 81.3 |
| formyl | CCC(N)CC=O | [CH2]C + N[CH]CC=O | 81.9 |
| vinyl | C=CCC(N)CC | C=CC[CH]N + [CH2]C | 82.0 |
| carbamoyl | CCC(N)CC(N)=O | [CH2]C + N[CH]CC(N)=O | 82.5 |
| phenyl | CCC(N)Cc1ccccc1 | [CH2]C + N[CH]Cc1ccccc1 | 82.1 |
| acetoxy | CCC(N)COC(C)=O | [CH2]C + CC(=O)OC[CH]N | 79.5 |
| methoxy | CCC(N)COC | [CH2]C + COC[CH]N | 82.3 |
| amino | CCC(N)CN | [CH2]C + N[CH]CN | 80.7 |
| fluoro | CCC(N)CF | [CH2]C + N[CH]CF | 81.1 |

**Deprotonation enthalpy**

| substituent | molecule | product | deprotonation enthalpy (kcal/mol) |
| --- | --- | --- | --- |
| acetyl | CC(=O)COC(=O)CC(=O)N=[N+]=[N-] | CC(=O)COC(=O)[CH-]C(=O)N=[N+]=[N-] | 328.5 |
| amino | [N-]=[N+]=NC(=O)CC(=O)OCN | [N-]=[N+]=NC(=O)[CH-]C(=O)OCN | 335.5 |
| trifluoromethyl | [N-]=[N+]=NC(=O)CC(=O)OCC(F)(F)F | [N-]=[N+]=NC(=O)[CH-]C(=O)OCC(F)(F)F | 328.9 |
| carboxy | [N-]=[N+]=NC(=O)CC(=O)OCC(=O)O | [N-]=[N+]=NC(=O)[CH-]C(=O)OCC(=O)O | 319.6 |
| formyl | [N-]=[N+]=NC(=O)CC(=O)OCC=O | [N-]=[N+]=NC(=O)[CH-]C(=O)OCC=O | 328.2 |
| benzyl | [N-]=[N+]=NC(=O)CC(=O)OCCc1ccccc1 | [N-]=[N+]=NC(=O)[CH-]C(=O)OCCc1ccccc1 | 336.2 |
| H | COC(=O)CC(=O)N=[N+]=[N-] | COC(=O)[CH-]C(=O)N=[N+]=[N-] | 335.7 |